Enthalpies of homolysis, computed (gas phase, 298.15 K, from a machine-learned potential, ±0.5 kcal/mol):

c1ccc2nsnc2c1:

bond,radicals formed,enthalpy of homolysis (kcal/mol)
C-H,[c]1ccc2nsnc2c1 + hydrogen atom ([H]),113.0
C-H,[c]1cccc2nsnc12 + hydrogen atom ([H]),114.8

c1ccc2oc(NCc3cnoc3)nc2c1:

bond,radicals formed,enthalpy of homolysis (kcal/mol)
C-N,[NH]c1nc2ccccc2o1 + [CH2]c1cnoc1,63.9
C-H,[CH](Nc1nc2ccccc2o1)c1cnoc1 + hydrogen atom ([H]),85.4
N-H,c1ccc2oc([N]Cc3cnoc3)nc2c1 + hydrogen atom ([H]),90.3
C-C,[CH2]Nc1nc2ccccc2o1 + [c]1cnoc1,104.7
C-H,[c]1ccc2oc(NCc3cnoc3)nc2c1 + hydrogen atom ([H]),113.2
C-H,[c]1ccc2nc(NCc3cnoc3)oc2c1 + hydrogen atom ([H]),113.4
C-H,[c]1cccc2oc(NCc3cnoc3)nc12 + hydrogen atom ([H]),114.6
C-H,[c]1cccc2nc(NCc3cnoc3)oc12 + hydrogen atom ([H]),114.9
C-N,[c]1nc2ccccc2o1 + [NH]Cc1cnoc1,115.4
C-H,[c]1nocc1CNc1nc2ccccc2o1 + hydrogen atom ([H]),116.6
C-H,[c]1oncc1CNc1nc2ccccc2o1 + hydrogen atom ([H]),118.3

c1ccc2ocnc2c1:

bond,radicals formed,enthalpy of homolysis (kcal/mol)
C-H,[c]1ccc2ncoc2c1 + hydrogen atom ([H]),113.3
C-H,[c]1ccc2ocnc2c1 + hydrogen atom ([H]),113.3
C-H,[c]1cccc2ocnc12 + hydrogen atom ([H]),114.9
C-H,[c]1cccc2ncoc12 + hydrogen atom ([H]),115.0
C-H,[c]1nc2ccccc2o1 + hydrogen atom ([H]),118.2

c1ccc2oncc2c1:

bond,radicals formed,enthalpy of homolysis (kcal/mol)
C-H,[c]1ccc2cnoc2c1 + hydrogen atom ([H]),113.0
C-H,[c]1ccc2oncc2c1 + hydrogen atom ([H]),113.7
C-H,[c]1cccc2oncc12 + hydrogen atom ([H]),113.8
C-H,[c]1cccc2cnoc12 + hydrogen atom ([H]),115.5
C-H,[c]1noc2ccccc12 + hydrogen atom ([H]),116.5

c1ccc2sncc2c1:

bond,radicals formed,enthalpy of homolysis (kcal/mol)
C-H,[c]1nsc2ccccc12 + hydrogen atom ([H]),109.8
C-H,[c]1ccc2cnsc2c1 + hydrogen atom ([H]),112.9
C-H,[c]1cccc2sncc12 + hydrogen atom ([H]),113.2
C-H,[c]1ccc2sncc2c1 + hydrogen atom ([H]),113.4
C-H,[c]1cccc2cnsc12 + hydrogen atom ([H]),113.6